Computed conformers (gas phase, atoms numbered as in the SMILES, hydrogens last, machine-learned potential, ±0.1 kcal/mol)

CP(C)n1nc(OCCO)nc1C(=O)Nc1nn[nH]n1

conformer	shape	relative energy (kcal/mol)
1	C1-P2-N4-N5 0°; N5-C6-O7-C8 171°; C6-O7-C8-C9 -81°; O7-C8-C9-O10 -60°; C8-C9-O10-H31 54°	0.00
2	C1-P2-N4-N5 105°; N5-C6-O7-C8 12°; C6-O7-C8-C9 -74°; O7-C8-C9-O10 96°; C8-C9-O10-H31 -47°; hydrogen bond O10-H···N5 1.91 Å	0.29
3	C1-P2-N4-N5 -101°; N5-C6-O7-C8 -177°; C6-O7-C8-C9 177°; O7-C8-C9-O10 -63°; C8-C9-O10-H31 57°	1.01
4	C1-P2-N4-N5 -100°; N5-C6-O7-C8 3°; C6-O7-C8-C9 -83°; O7-C8-C9-O10 -175°; C8-C9-O10-H31 -177°	1.48
5	C1-P2-N4-N5 102°; N5-C6-O7-C8 -171°; C6-O7-C8-C9 81°; O7-C8-C9-O10 60°; C8-C9-O10-H31 -53°	1.66

CP(C)n1nc2nc3c(nc2n1)[C@H](/C=N/O)CN3

conformer	shape	relative energy (kcal/mol)
1	C1-P2-N4-N5 -51°; C9-C13-C14-N15 -129°; C14-N15-O16-H27 -179°	0.00
2	C1-P2-N4-N5 129°; C9-C13-C14-N15 -128°; C14-N15-O16-H27 -179°	0.24

CP(C)n1ncc([N+](=O)[O-])c1C(=O)Nc1ccccc1N/C=N/O

conformer	shape	relative energy (kcal/mol)
1	C1-P2-N4-N5 -86°; C6-C7-N8-O9 149°; C7-C11-C12-O13 136°; C11-C12-N14-C15 171°; C12-N14-C15-C16 -22°; hydrogen bond N14-H···N23 1.83 Å; hydrogen bond O24-H···O10 2.08 Å	0.00
2	C1-P2-N4-N5 83°; C6-C7-N8-O9 -11°; C7-C11-C12-O13 -140°; C11-C12-N14-C15 -180°; C12-N14-C15-C16 -18°; hydrogen bond N14-H···O10 1.99 Å	0.00
3	C1-P2-N4-N5 17°; C6-C7-N8-O9 9°; C7-C11-C12-O13 141°; C11-C12-N14-C15 179°; C12-N14-C15-C16 44°; hydrogen bond N14-H···O10 2.03 Å; hydrogen bond N21-H···O10 2.13 Å	0.13
4	C1-P2-N4-N5 -92°; C6-C7-N8-O9 -165°; C7-C11-C12-O13 160°; C11-C12-N14-C15 -174°; C12-N14-C15-C16 134°; hydrogen bond N14-H···O9 1.79 Å; hydrogen bond N21-H···O13 1.83 Å	0.29
5	C1-P2-N4-N5 -21°; C6-C7-N8-O9 -167°; C7-C11-C12-O13 -110°; C11-C12-N14-C15 -8°; C12-N14-C15-C16 -105°	0.36

CP(C)n1ncc([N+](=O)[O-])c1C(=O)Nc1ccccc1N/C=N\O

conformer	shape	relative energy (kcal/mol)
1	C1-P2-N4-N5 -3°; C6-C7-N8-O9 168°; C7-C11-C12-O13 -169°; C11-C12-N14-C15 178°; C12-N14-C15-C16 -133°; hydrogen bond N14-H···O9 1.77 Å; hydrogen bond N21-H···O13 1.90 Å	0.00
2	C1-P2-N4-N5 -11°; C6-C7-N8-O9 166°; C7-C11-C12-O13 -153°; C11-C12-N14-C15 -180°; C12-N14-C15-C16 14°; hydrogen bond N14-H···O9 1.84 Å	2.39
3	C1-P2-N4-N5 52°; C6-C7-N8-O9 -172°; C7-C11-C12-O13 73°; C11-C12-N14-C15 -29°; C12-N14-C15-C16 -103°	3.10
4	C1-P2-N4-N5 147°; C6-C7-N8-O9 177°; C7-C11-C12-O13 116°; C11-C12-N14-C15 166°; C12-N14-C15-C16 39°; hydrogen bond N21-H···O9 2.19 Å	4.36
5	C1-P2-N4-N5 18°; C6-C7-N8-O9 7°; C7-C11-C12-O13 138°; C11-C12-N14-C15 178°; C12-N14-C15-C16 23°; hydrogen bond N14-H···O10 2.08 Å; hydrogen bond N21-H···O10 2.29 Å	5.82

CP(C)n1nccn1

conformer	shape	relative energy (kcal/mol)
1	C1-P2-N4-N5 -50°	0.00
2	C1-P2-N4-N5 46°	1.49

CP(C)n1ncnc1S(=O)(=O)c1ccc(O)c2nc(N)[nH]c12

conformer	shape	relative energy (kcal/mol)
1	C1-P2-N4-N5 -92°; N7-C8-S9-O10 159°; C8-S9-C12-C13 -111°; C14-C15-O16-H32 179°; N18-C19-N20-H33 -146°	0.00
2	C1-P2-N4-N5 -15°; N7-C8-S9-O10 -20°; C8-S9-C12-C13 97°; C14-C15-O16-H32 180°; N18-C19-N20-H33 -147°	0.01
3	C1-P2-N4-N5 89°; N7-C8-S9-O10 -24°; C8-S9-C12-C13 110°; C14-C15-O16-H32 -179°; N18-C19-N20-H33 15°	0.01
4	C1-P2-N4-N5 53°; N7-C8-S9-O10 -143°; C8-S9-C12-C13 101°; C14-C15-O16-H32 180°; N18-C19-N20-H33 -15°	0.45